Effects of one substituent (calculated, gas phase, 298.15 K, from a machine-learned potential, ±0.02 eV)

Bond dissociation enthalpy:

substituent: molecule | product | bond dissociation enthalpy (eV)
4-aminophenyl: CC(C)CC(CO)c1ccc(N)cc1 | CC(C)C[CH]c1ccc(N)cc1 + [CH2]O | 3.201
4-fluorophenyl: CC(C)CC(CO)c1ccc(F)cc1 | CC(C)C[CH]c1ccc(F)cc1 + [CH2]O | 3.203
ethynyl: C#CC(CO)CC(C)C | C#C[CH]CC(C)C + [CH2]O | 3.291
mercapto: CC(C)CC(S)CO | CC(C)C[CH]S + [CH2]O | 3.535
carbamoyl: CC(C)CC(CO)C(N)=O | CC(C)C[CH]C(N)=O + [CH2]O | 3.558
hydroxy: CC(C)CC(O)CO | CC(C)C[CH]O + [CH2]O | 3.691
2-hydroxyethyl: CC(C)CC(CO)CCO | CC(C)C[CH]CCO + [CH2]O | 3.730
aminomethyl: CC(C)CC(CN)CO | CC(C)C[CH]CN + [CH2]O | 3.794

Deprotonation enthalpy:

substituent: molecule | product | deprotonation enthalpy (eV)
aminomethyl: NCCC(N)CC1CC1 | [NH-]C(CCN)CC1CC1 | 16.787
ethynyl: C#CCC(N)CC1CC1 | C#CCC([NH-])CC1CC1 | 16.802
methylthio: CSCC(N)CC1CC1 | CSCC([NH-])CC1CC1 | 16.829
phenyl: NC(Cc1ccccc1)CC1CC1 | [NH-]C(Cc1ccccc1)CC1CC1 | 16.839
methoxy: COCC(N)CC1CC1 | COCC([NH-])CC1CC1 | 16.967
ethyl: CCCC(N)CC1CC1 | CCCC([NH-])CC1CC1 | 17.004
H: CC(N)CC1CC1 | CC([NH-])CC1CC1 | 17.064
cyclopropyl: NC(CC1CC1)CC1CC1 | [NH-]C(CC1CC1)CC1CC1 | 17.067